# Bridge cut from germanium, Ge55H70, heated, 1.5 ps at each temperature, calculated

| temperature (K) | bonds left from before heating | pieces | outcome |
| --- | --- | --- | --- |
| 300 | 100% | 1 | holds its shape |
| 700 | 100% | 1 | holds its shape |
| 1100 | 100% | 1 | holds its shape |
| 1600 | 100% | 1 | holds its shape |
| 2200 | 97% | 1 | holds its shape |

---

# Pyramid cut from silver, Ag44, heated, 1.5 ps at each temperature

| temperature (K) | bonds left from before heating | pieces | outcome |
| --- | --- | --- | --- |
| 300 | 100% | 1 | bends but holds |
| 700 | 98% | 1 | bends but holds |
| 1100 | 94% | 1 | bends but holds |
| 1600 | 73% | 1 | rearranges |
| 2200 | 47% | 1 | loses its order |

---

# Ring cut from germanium, Ge40H78, heated, 1.5 ps at each temperature

| temperature (K) | bonds left from before heating | pieces | outcome |
| --- | --- | --- | --- |
| 300 | 100% | 1 | holds its shape |
| 700 | 100% | 1 | holds its shape |
| 1100 | 100% | 1 | bends but holds |
| 1600 | 100% | 1 | bends but holds |
| 2200 | 98% | 1 | folds up |